**Binding of pairs of molecules (calculated, gas phase, best geometry found, against the relaxed molecules far apart, ±0.4 kJ/mol)**

{"pair": "O[C@@H](Cl)Br with ethylene (C=C)", "binding_energy_kj_per_mol": 22}